## Tautomers, calculated (isolated molecules, 298.15 K, from a machine-learned potential, ±2 kJ/mol)

tautomer A: tautomer B; ΔH (A to B) (kJ/mol); ΔG (A to B) (kJ/mol)
NC(=O)CC(=O)ON=C=[N+]([O-])O: NC(=O)CC(=O)ON=C[N+](=O)[O-]; -151.0; -149.2
NC(O)=CC(=O)ON=C[N+](=O)[O-]: NC(=O)CC(=O)ON=C[N+](=O)[O-]; -15.4; -18.2
NC(=O)C=C(O)ON=C=[N+]([O-])O: NC(=O)CC(=O)ON=C[N+](=O)[O-]; -183.6; -182.7
N=C(O)CC(=O)ON=C[N+](=O)[O-]: NC(=O)CC(=O)ON=C[N+](=O)[O-]; -54.5; -55.9
N=CNOC(O)=CC(=O)O: NC=NOC(=O)CC(=O)O; -93.8; -94.7
N=CNOC(=O)CC(=O)O: NC=NOC(=O)CC(=O)O; -50.3; -48.7
NC=NOC(O)=CC(=O)O: NC=NOC(=O)CC(=O)O; -43.2; -44.6
N=CNOC(=O)C=C(O)O: NC=NOC(=O)CC(=O)O; -80.9; -84.1